# Computed geometry (isolated molecules, Å, at the energy minimum)

## CC(C)(C)CO[SiH2]CC(=O)O, C7H16O3Si

27
CC(C)(C)CO[SiH2]CC(=O)O C7H16O3Si
C -0.291 0.249 1.762
H -1.633 1.139 3.203
C -0.342 -0.053 0.271
H 0.710 2.155 1.504
H -0.072 -0.836 3.619
H 1.806 0.790 1.752
H -1.574 0.122 -4.550
Si 1.082 -1.373 -1.600
H -0.500 0.869 -0.294
H 1.811 0.705 -2.666
H 2.365 -2.087 -1.540
H 0.893 1.451 3.114
H -0.034 -2.297 -1.896
O -0.699 -0.261 -4.413
O 0.877 -0.664 -0.152
H -1.179 -0.729 0.063
H 1.650 -0.607 -3.861
C -0.153 0.415 -3.379
C 1.185 -0.119 -3.006
H 0.849 -1.519 2.274
C 0.851 1.220 2.049
H -0.902 -1.746 2.353
C -1.624 0.889 2.142
O -0.736 1.313 -2.823
H -2.456 0.209 1.949
H -1.795 1.807 1.578
C -0.090 -1.042 2.548

Rotational constants (GHz): 1.625, 0.469, 0.413

## CC(C)(C)CO[SiH2]CO, C6H16O2Si

25
CC(C)(C)CO[SiH2]CO C6H16O2Si
H -0.732 0.107 -3.828
H 1.293 -2.294 0.506
C -1.330 0.833 -3.267
H 0.026 1.801 -2.261
H 1.589 -0.774 3.168
C 0.730 -0.330 1.235
C 0.612 -0.790 2.685
Si -1.972 0.078 -1.682
H -3.015 0.914 -1.049
H -1.333 0.283 1.193
O -0.634 0.038 -0.733
H -1.055 -1.397 0.691
O -0.568 2.012 -2.986
H -2.149 1.137 -3.920
H -0.054 -0.137 3.252
H 0.620 1.778 1.738
H 1.348 1.451 0.162
H 2.658 -1.247 0.903
H 1.733 -0.968 -0.577
C 1.271 1.096 1.188
C 1.659 -1.266 0.468
H 0.224 -1.808 2.745
H -2.519 -1.281 -1.894
C -0.665 -0.375 0.626
H 2.263 1.138 1.638

Rotational constants (GHz): 2.515, 0.648, 0.594

## CC(C)(C)CO[SiH2][N+](=O)[O-], C5H13NO3Si

23
CC(C)(C)CO[SiH2][N+](=O)[O-] C5H13NO3Si
H -1.224 2.942 0.834
C -0.109 -0.267 0.512
H 1.612 1.798 1.087
C -0.823 1.270 -1.313
H -1.098 -0.729 0.522
Si 1.221 -2.508 -0.208
N -0.214 -3.664 -0.328
O -1.370 -3.250 -0.285
H 2.098 -2.877 -1.314
O 0.722 -0.996 -0.402
H -0.925 2.312 -1.619
H -1.813 0.813 -1.330
H 1.101 2.878 -0.212
O 0.100 -4.852 -0.411
C 1.171 1.833 0.090
H 1.841 1.324 -0.601
H -0.198 0.758 -2.042
C -1.119 1.888 1.091
H 1.740 -2.802 1.132
H -0.709 1.828 2.100
H -2.114 1.443 1.099
H 0.322 -0.330 1.515
C -0.211 1.188 0.082

Rotational constants (GHz): 2.447, 0.531, 0.488

## CC(C)(C)[SiH2]OCOc1ccccc1, C11H18O2Si

32
CC(C)(C)[SiH2]OCOc1ccccc1 C11H18O2Si
C 0.338 0.121 -2.121
H 0.433 1.217 -4.012
C -1.055 0.638 -1.756
H 1.835 1.503 2.195
C 1.326 1.732 1.258
C 0.518 0.193 -3.642
H -1.230 0.610 -0.681
Si 1.691 1.169 -1.360
H -0.260 -1.957 -2.152
O 1.891 0.933 0.265
C -2.338 -0.829 2.924
H -2.449 1.154 2.082
C 0.487 -1.330 -1.656
H -0.259 -0.399 -4.132
H -1.815 0.015 -2.236
H -1.203 1.664 -2.095
C -0.467 0.367 2.000
C -1.508 -1.907 3.222
C -1.823 0.305 2.315
H -3.389 -0.869 3.169
C 0.372 -0.707 2.280
C -0.160 -1.838 2.898
H 1.420 2.609 -1.586
H 1.414 -0.684 2.000
H 1.486 -0.202 -3.954
H 0.340 -1.422 -0.579
H 2.982 0.790 -1.968
O -0.056 1.530 1.401
H 1.472 -1.733 -1.900
H 1.425 2.789 1.013
H 0.492 -2.672 3.113
H -1.910 -2.790 3.696

Rotational constants (GHz): 1.024, 0.381, 0.342

## CC(C)(C)[SiH2]OCS, C5H14OSSi

22
CC(C)(C)[SiH2]OCS C5H14OSSi
H 3.138 -1.598 1.135
H -3.050 0.551 0.665
H -1.288 2.165 1.454
O 1.731 0.089 -0.807
C 2.714 -0.872 -1.071
S 2.698 -2.280 0.072
H 3.683 -0.386 -1.020
H -0.174 0.768 -2.355
C -0.634 -0.488 1.463
H -0.824 -1.540 1.245
H -1.271 -0.197 2.303
H 0.405 -0.395 1.779
C -0.657 1.865 0.613
H 0.383 2.016 0.902
H -0.097 -1.510 -1.578
H -0.878 2.531 -0.223
H 2.596 -1.320 -2.059
Si 0.136 -0.098 -1.196
C -0.931 0.401 0.254
C -2.398 0.241 -0.156
H -2.645 0.855 -1.024
H -2.638 -0.797 -0.395

Rotational constants (GHz): 2.472, 0.747, 0.690

## CC(C)CO[SiH2]B(O)O, C4H13BO3Si

22
CC(C)CO[SiH2]B(O)O C4H13BO3Si
H 0.960 0.651 -1.648
O 0.171 -0.537 0.521
H -1.047 -2.572 -0.461
H 1.227 -4.854 0.881
H 0.626 2.015 0.420
H -0.854 3.766 -0.575
H -1.013 -2.372 1.898
H 0.708 2.354 -2.041
C -0.823 0.476 0.422
C -1.264 2.849 -0.154
H -1.655 0.123 -0.200
H -1.215 0.692 1.420
O 1.982 -4.271 0.830
O 2.694 -2.087 0.642
H -2.145 2.581 -0.740
Si -0.201 -2.137 0.678
B 1.653 -2.954 0.725
H -0.606 1.198 -2.251
H -1.588 3.061 0.865
C -0.232 1.730 -0.193
C 0.240 1.466 -1.616
H 2.383 -1.180 0.577

Rotational constants (GHz): 3.167, 0.539, 0.494